Conformers of c1c[nH]c(COc2nnns2)n1 (calculated, gas phase, atoms numbered as in the SMILES, hydrogens last, ±0.004 eV)

conformer	shape	energy above the lowest (eV)
1	N3-C4-C5-O6 -79°; C4-C5-O6-C7 79°; C5-O6-C7-N8 -4°; hydrogen bond N3-H···N8 2.24 Å	0.000
2	N3-C4-C5-O6 -52°; C4-C5-O6-C7 179°; C5-O6-C7-N8 -1°	0.177
3	N3-C4-C5-O6 -32°; C4-C5-O6-C7 -77°; C5-O6-C7-N8 -3°	0.220
4	N3-C4-C5-O6 47°; C4-C5-O6-C7 66°; C5-O6-C7-N8 178°	0.226
5	N3-C4-C5-O6 0°; C4-C5-O6-C7 180°; C5-O6-C7-N8 180°	0.279